Interaction energies of FC(F)C1CC1 and CNC(C)=O, C···C, computed (isolated molecules, molecules kept rigid in the shapes that they have in contact, zero with the same shapes far apart, ±0.004 eV)

distance (Å): interaction energy (eV)
3.25: -0.135
3.45: -0.211
3.65: -0.229
3.85: -0.218
4.05: -0.196
4.35: -0.157
4.65: -0.123
5.15: -0.082
5.65: -0.056
6.65: -0.030
7.65: -0.018
9.65: -0.008